# Calculated electron affinities of radicals (gas phase, 298.15 K, ±2 kJ/mol)

radical	anion	electron affinity (kJ/mol)
CCCC(C)OS([O])(=O)=O	CCCC(C)OS(=O)(=O)[O-]	460.5
[CH2]S(=O)(=O)c1cnc(C(N)=O)nc1	[CH2-]S(=O)(=O)c1cnc(C(N)=O)nc1	291.2
CS(=O)(=O)c1cnc(C([NH])=O)nc1	CS(=O)(=O)c1cnc(C([NH-])=O)nc1	336.1
CSCC=CC[N]C(C)=O	CSCC=CC[N-]C(C)=O	287.1
[CH2]C(=O)NCC=CCSC	[CH2-]C(=O)NCC=CCSC	178.2
O=CC(=O)[CH]CC(=O)Cc1ccccc1	O=CC(=O)[CH-]CC(=O)Cc1ccccc1	276.6
O=CC(=O)C[CH]C(=O)Cc1ccccc1	O=CC(=O)C[CH-]C(=O)Cc1ccccc1	256.0
O=CC(=O)CCC(=O)[CH]c1ccccc1	O=CC(=O)CCC(=O)[CH-]c1ccccc1	257.7
CC(C)(C)c1cccc(C(=O)[CH]S(C)(=O)=O)c1	CC(C)(C)c1cccc(C(=O)[CH-]S(C)(=O)=O)c1	317.8
[CH2]S(=O)(=O)CC(=O)c1cccc(C(C)(C)C)c1	[CH2-]S(=O)(=O)CC(=O)c1cccc(C(C)(C)C)c1	250.2
N[C](S)C(=O)OCCO	N[C-](S)C(=O)OCCO	158.1
NC([S])C(=O)OCCO	NC([S-])C(=O)OCCO	290.0
NC(S)C(=O)OCC[O]	NC(S)C(=O)OCC[O-]	220.2
[NH]C(=O)c1cccc(C=O)c1	[NH-]C(=O)c1cccc(C=O)c1	326.1
[C]#CCNC(=O)OCOC	[C-]#CCNC(=O)OCOC	329.3
C#CC[N]C(=O)OCOC	C#CC[N-]C(=O)OCOC	302.3